# Electron affinities of radicals (calculated, isolated molecules, 298.15 K, ±0.02 eV)

| radical | anion | electron affinity (eV) |
| --- | --- | --- |
| C=C(O)[CH]S(C)=O | C=C(O)[CH-]S(C)=O | 1.819 |
| C=C([O])C[Si](C)(C)C | C=C([O-])C[Si](C)(C)C | 1.933 |
| C=C([O])Cc1ccco1 | C=C([O-])Cc1ccco1 | 2.046 |
| C=C([O])CF | C=C([O-])CF | 2.082 |
| C=C([O])COC(C)=O | C=C([O-])COC(C)=O | 2.156 |
| C=C([O])CO | C=C([O-])CO | 2.205 |
| C=C(O)[CH]S(C)(=O)=O | C=C(O)[CH-]S(C)(=O)=O | 2.233 |
| C=C([O])CS | C=C([O-])CS | 2.246 |
| [CH2]S(=O)CC(=C)O | C=C(O)CS([CH2-])=O | 2.366 |
| C=C([O])CS(C)=O | C=C([O-])CS(C)=O | 2.451 |
| [CH2]C(=O)OCC(=C)O | C=C(O)COC([CH2-])=O | 2.455 |
| C=C([O])CS(C)(=O)=O | C=C([O-])CS(C)(=O)=O | 2.560 |
| C=C(O)C[S] | C=C(O)C[S-] | 2.673 |
| [CH2]S(=O)(=O)CC(=C)O | C=C(O)CS([CH2-])(=O)=O | 2.697 |